Computed tautomers (gas phase, 298.15 K, ±0.018 eV):

tautomer A: tautomer B, ΔH (A to B) (eV), ΔG (A to B) (eV), B at equilibrium (%)
CC=C1C=NCC(=S)C1: CCc1cncc(S)c1, -1.237, -1.241, >99
CCC1=CC(=S)CN=C1: CCc1cncc(S)c1, -1.003, -1.012, >99
CC=C1C=NC=C(S)C1: CCc1cncc(S)c1, -1.131, -1.108, >99